## Reaction enthalpies from bond strengths (computed, gas phase, 298.15 K, bond dissociation enthalpies in kcal/mol, ±0.5 kcal/mol)

C=Cc1cc(B(O)O)no1 + Cl -> C=Cc1onc(B(O)O)c1Cl + [H][H]
Broken: C-H in C=Cc1cc(B(O)O)no1 121.7, Cl-H in Cl 103.0
Formed: C-Cl in C=Cc1onc(B(O)O)c1Cl 101.1, H-H in [H][H] 104.1
ΔH = 224.7 - 205.2 = 19.5 kcal/mol